# Electron affinities of radicals (computed, isolated molecules, 298.15 K, machine-learned potential, ±0.5 kcal/mol)

radical: anion | electron affinity (kcal/mol)
- C=Cc1nc([O])c[nH]1: C=Cc1nc([O-])c[nH]1 | 41.0
- C=CC1=NC(O)=C[N]1: C=Cc1nc(O)c[n-]1 | 51.6
- [O]CC1CC=CC(=O)C1: O=C1C=CCC(C[O-])C1 | 54.4
- O=C1[CH]C(CO)CC=C1: O=C1C=CCC(CO)[CH-]1 | 44.5